**Computed enthalpies of homolysis (gas phase, 298.15 K, machine-learned potential, ±2 kJ/mol)**

**c1ncc2c(n1)CC2**

bond  radicals formed                         enthalpy of homolysis (kJ/mol)
C-H   [CH]1Cc2ncncc21 + [H] (hydrogen atom)   392
C-H   [CH]1Cc2cncnc21 + [H] (hydrogen atom)   396
C-H   [c]1ncnc2c1CC2 + [H] (hydrogen atom)    443
C-H   [c]1ncc2c(n1)CC2 + [H] (hydrogen atom)  454

**COCOC(=O)OCS**

bond  radicals formed                            enthalpy of homolysis (kJ/mol)
C-S   [CH2]OC(=O)OCOC + [SH] (sulfanyl radical)  314
C-O   [CH3] (methyl radical) + [O]COC(=O)OCS     348
C-O   COCOC([O])=O + [CH2]S                      350
S-H   COCOC(=O)OC[S] + [H] (hydrogen atom)       368
C-O   C[O] (methoxy radical) + [CH2]OC(=O)OCS    377
C-O   [CH2]OC + [O]C(=O)OCS                      384
C-H   COCOC(=O)O[CH]S + [H] (hydrogen atom)      408
C-H   [CH2]OCOC(=O)OCS + [H] (hydrogen atom)     410
C-H   CO[CH]OC(=O)OCS + [H] (hydrogen atom)      414
C-O   COC[O] + O=[C]OCS                          419
C-O   COCO[C]=O + [O]CS                          422

**NCC(=O)NCC(F)(F)F**

bond  radicals formed                               enthalpy of homolysis (kJ/mol)
C-C   [CH2]N + O=[C]NCC(F)(F)F                      353
C-N   [NH2] (amino radical) + [CH2]C(=O)NCC(F)(F)F  355
C-H   N[CH]C(=O)NCC(F)(F)F + [H] (hydrogen atom)    366
C-C   [CH2]NC(=O)CN + F[C](F)F                      388
C-H   NCC(=O)N[CH]C(F)(F)F + [H] (hydrogen atom)    395
C-N   NC[C]=O + [NH]CC(F)(F)F                       413
C-N   [NH]C(=O)CN + [CH2]C(F)(F)F                   414
N-H   [NH]CC(=O)NCC(F)(F)F + [H] (hydrogen atom)    419
N-H   NCC(=O)[N]CC(F)(F)F + [H] (hydrogen atom)     464
C-F   NCC(=O)NC[C](F)F + [F] (fluorine atom)        535

**NCC(=O)CCC(N)=O**

bond  radicals formed                             enthalpy of homolysis (kJ/mol)
C-H   N[CH]C(=O)CCC(N)=O + [H] (hydrogen atom)    321
C-C   [CH2]N + NC(=O)CC[C]=O                      331
C-N   [NH2] (amino radical) + [CH2]C(=O)CCC(N)=O  339
C-C   [CH2]C(=O)CN + [CH2]C(N)=O                  348
C-C   NC[C]=O + [CH2]CC(N)=O                      360
C-C   [CH2]CC(=O)CN + N[C]=O                      375
C-H   NCC(=O)[CH]CC(N)=O + [H] (hydrogen atom)    388
C-H   NCC(=O)C[CH]C(N)=O + [H] (hydrogen atom)    403
C-N   NCC(=O)CC[C]=O + [NH2] (amino radical)      419
N-H   [NH]CC(=O)CCC(N)=O + [H] (hydrogen atom)    419
N-H   [NH]C(=O)CCC(=O)CN + [H] (hydrogen atom)    470